Computed geometry and vibrations (gas phase, Å, at the energy minimum)

NC[C@@]12CCC[C@]13C[C@@H](CCc1ncc[nH]1)C[C@@H]3N[C@@H](NO)C2, C17H29N5O

Frequencies (harmonic, cm-1): 13, 42, 47, 62, 70, 86, 93, 133, 150, 168, 190, 194, 211, 218, 249, 269, 282, 308, 316, 326, 336, 351, 364, 381, 423, 429, 438, 478, 503, 528, 541, 552, 620, 626, 643, 656, 672, 719, 732, 736, 749, 776, 807, 827, 850, 862, 869, 872, 876, 886, 898, 905, 915, 921, 926, 934, 947, 969, 993, 1005, 1014, 1040, 1047, 1061, 1066, 1079, 1092, 1097, 1102, 1104, 1115, 1131, 1138, 1149, 1152, 1172, 1186, 1197, 1204, 1209, 1230, 1236, 1248, 1260, 1269, 1274, 1288, 1293, 1301, 1308, 1316, 1327, 1332, 1336, 1339, 1347, 1356, 1360, 1369, 1384, 1387, 1400, 1401, 1408, 1410, 1414, 1473, 1480, 1486, 1489, 1493, 1496, 1498, 1502, 1506, 1508, 1516, 1521, 1528, 1594, 1664, 3005, 3012, 3027, 3029, 3030, 3039, 3040, 3043, 3046, 3054, 3063, 3069, 3074, 3080, 3082, 3084, 3086, 3091, 3096, 3111, 3119, 3260, 3287, 3445, 3512, 3529, 3600, 3673, 3843
Zero-point energy: 291.7 kcal/mol
Entropy at 298.15 K (vibrations below 60 cm^-1 counted as 60): 629.6 J/(mol K)
Rotational constants (GHz): 0.418, 0.164, 0.140

52
C17H29N5O
H 0.217 -2.691 -0.397
C -5.343 0.181 -1.024
H -0.351 0.003 -3.527
H -0.751 -0.587 1.830
H 1.232 -0.145 3.072
C 0.856 -0.747 0.376
H -2.188 0.667 0.003
H 3.007 1.432 1.891
H -0.739 1.941 1.385
O 0.287 4.035 1.284
C 0.824 -2.281 0.409
C -0.527 0.314 -1.417
H 0.658 4.822 0.881
H 3.530 0.303 3.498
C 2.471 1.082 1.006
H -6.127 0.636 -0.447
H 1.053 2.184 -0.214
H -1.249 -1.259 -2.695
C 2.317 -2.687 0.290
H 1.055 -1.147 -1.764
H -2.304 1.573 -3.104
H 1.654 0.434 -1.327
C -3.565 0.051 -2.332
H -1.801 -1.024 -0.281
C 2.154 -0.411 1.137
H 3.133 1.280 0.163
C -1.091 -0.180 -2.744
H -0.433 1.403 -1.479
H 0.395 -2.641 1.344
H 2.575 -3.420 1.053
N 0.042 1.299 1.448
N 1.459 3.215 1.486
C 2.005 -0.776 2.638
H 3.430 -0.987 -0.504
C -5.013 -1.120 -1.270
C -0.358 -0.038 0.971
N -4.409 0.921 -1.713
H -4.348 1.922 -1.745
C -2.403 0.486 -3.162
C -1.364 -0.027 -0.175
N 3.198 -0.651 3.468
H 3.956 -1.215 3.109
C 0.866 -0.289 -1.115
C 1.205 1.937 0.841
C 3.132 -1.383 0.468
H 4.049 -1.536 1.039
H -2.613 0.242 -4.205
N -3.906 -1.193 -2.085
H -5.505 -2.006 -0.910
H 2.530 -3.148 -0.673
H 1.668 -1.807 2.731
H 1.434 3.035 2.488

CCCN[C@@H]1CC[C@@]23OCCC[C@H]2CC[C@@H]3SC1, C15H27NOS

Frequencies (harmonic, cm-1): 27, 42, 81, 104, 114, 135, 163, 176, 192, 201, 227, 258, 275, 306, 324, 332, 353, 381, 395, 407, 422, 449, 456, 490, 532, 547, 566, 601, 626, 673, 738, 788, 790, 815, 841, 855, 877, 883, 891, 897, 906, 925, 936, 952, 957, 983, 998, 1009, 1023, 1045, 1056, 1078, 1084, 1097, 1102, 1116, 1124, 1135, 1151, 1160, 1176, 1192, 1205, 1211, 1216, 1231, 1257, 1269, 1272, 1276, 1293, 1298, 1310, 1312, 1321, 1333, 1344, 1348, 1363, 1374, 1375, 1382, 1383, 1384, 1400, 1412, 1414, 1422, 1449, 1468, 1486, 1488, 1489, 1498, 1500, 1500, 1508, 1510, 1512, 1516, 1522, 1531, 2941, 2950, 2984, 3008, 3016, 3022, 3036, 3037, 3040, 3041, 3046, 3049, 3055, 3071, 3072, 3072, 3078, 3079, 3088, 3093, 3101, 3104, 3110, 3117, 3133, 3133, 3502
Zero-point energy: 257.0 kcal/mol
Entropy at 298.15 K (vibrations below 60 cm^-1 counted as 60): 549.5 J/(mol K)
Rotational constants (GHz): 0.753, 0.211, 0.191

45
C15H27NOS
C -0.396 -1.142 -0.781
H 1.311 1.273 -1.310
H 0.614 -2.788 -1.413
C -1.128 -4.613 -2.109
H -1.165 -6.495 -1.036
H 0.607 3.667 -1.287
H -2.295 -2.952 -1.429
H 1.304 3.022 3.441
H -1.025 -1.062 1.277
C 0.297 1.631 0.548
H -0.703 -0.642 -1.712
C 0.999 -0.653 -0.354
C -1.015 1.697 -0.289
C 1.938 2.484 2.733
H -0.757 1.348 -1.287
H 1.146 0.642 3.532
H -0.107 3.344 1.634
C -1.352 3.185 -0.455
C 1.305 0.851 -0.303
H 1.200 -1.093 0.625
H -1.859 -4.943 -2.849
H 2.323 0.959 0.073
S -2.364 0.653 0.256
H 2.135 0.427 2.093
C -1.318 -3.121 -1.886
H -0.143 -4.785 -2.552
H -2.255 -5.272 -0.387
H -1.329 -2.598 -2.853
C -1.474 -0.931 0.295
C 1.380 1.069 2.559
H -1.886 3.372 -1.385
H -1.971 3.541 0.370
H -0.025 4.930 -0.223
H 1.722 -1.094 -1.047
H 2.930 2.405 3.182
O 0.161 0.996 1.820
H -2.251 -1.683 0.171
C 0.595 3.109 0.824
H -0.526 -5.139 -0.099
H 2.758 2.937 0.755
N -0.290 -2.587 -1.000
C 1.972 3.290 1.425
H 2.180 4.339 1.642
C 0.032 3.853 -0.376
C -1.273 -5.431 -0.833